# Bonds broken and formed (computed, gas phase, 298.15 K, bond dissociation enthalpies in kJ/mol, machine-learned potential, ±2 kJ/mol)

C=CCN(C)C(=O)COC + methane (C) -> 1-butene (C=CCC) + CNC(=O)COC
Broken: C-N in C=CCN(C)C(=O)COC 318, C-H in methane (C) 438
Formed: C-C in 1-butene (C=CCC) 314, N-H in CNC(=O)COC 462
ΔH = 756 - 776 = -20 kJ/mol